**Computed acidities (isolated molecules, 298.15 K, ±0.6 kcal/mol)**

NCc1ccc2ccc(C(N)=O)cc2n1

| ion formed | atom | deprotonation enthalpy (kcal/mol) |
| --- | --- | --- |
| [NH-]C(=O)c1ccc2ccc(CN)nc2c1 | N | 350.1 |
| [NH-]Cc1ccc2ccc(C(N)=O)cc2n1 | N | 378.7 |

CC(=O)Oc1cncc(Br)c1

| ion formed | atom | deprotonation enthalpy (kcal/mol) |
| --- | --- | --- |
| [CH2-]C(=O)Oc1cncc(Br)c1 | C | 353.7 |

CSCNC(=O)NCC(C)=O

| ion formed | atom | deprotonation enthalpy (kcal/mol) |
| --- | --- | --- |
| CSCNC(=O)[N-]CC(C)=O | N | 347.1 |
| CSC[N-]C(=O)NCC(C)=O | N | 347.9 |
| [CH2-]C(=O)CNC(=O)NCSC | C | 349.0 |
| CSCNC(=O)N[CH-]C(C)=O | C | 350.7 |

CCc1cc(C(=O)Nc2cccs2)cc(F)c1B(O)O

| ion formed | atom | deprotonation enthalpy (kcal/mol) |
| --- | --- | --- |
| CCc1cc(C(=O)[N-]c2cccs2)cc(F)c1B(O)O | N | 330.0 |
| CCc1cc(C(=O)Nc2cccs2)cc(F)c1B([O-])O | O | 344.1 |